# Effects of one substituent (calculated, gas phase, 298.15 K, ±0.6 kcal/mol)

## Deprotonation enthalpy

substituent,molecule,product,deprotonation enthalpy (kcal/mol)
cyano,N#CC(NC(=O)c1ccccc1)C(N)=O,N#CC([N-]C(=O)c1ccccc1)C(N)=O,328.5
acetoxy,CC(=O)OC(NC(=O)c1ccccc1)C(N)=O,CC(=O)OC([N-]C(=O)c1ccccc1)C(N)=O,337.0
carbamoyl,NC(=O)C(NC(=O)c1ccccc1)C(N)=O,NC(=O)C([N-]C(=O)c1ccccc1)C(N)=O,337.3
hydroxymethyl,NC(=O)C(CO)NC(=O)c1ccccc1,NC(=O)C(CO)[N-]C(=O)c1ccccc1,339.0
ethyl,CCC(NC(=O)c1ccccc1)C(N)=O,CCC([N-]C(=O)c1ccccc1)C(N)=O,340.4
methyl,CC(NC(=O)c1ccccc1)C(N)=O,CC([N-]C(=O)c1ccccc1)C(N)=O,341.0
H,NC(=O)CNC(=O)c1ccccc1,NC(=O)C[N-]C(=O)c1ccccc1,341.1
acetyl,CC(=O)C(NC(=O)c1ccccc1)C(N)=O,CC(=O)C([N-]C(=O)c1ccccc1)C(N)=O,342.2

substituent,molecule,product,deprotonation enthalpy (kcal/mol)
formyl,O=CC(O)C(=O)CO,O=C[C-](O)C(=O)CO,326.7
acetyl,CC(=O)C(O)C(=O)CO,CC(=O)[C-](O)C(=O)CO,330.1
4-(trifluoromethyl)phenyl,O=C(CO)C(O)c1ccc(C(F)(F)F)cc1,O=C(CO)[C-](O)c1ccc(C(F)(F)F)cc1,330.7
dimethylphosphino,CP(C)C(O)C(=O)CO,CP(C)[C-](O)C(=O)CO,343.7
aminomethyl,NCC(O)C(=O)CO,NC[C-](O)C(=O)CO,351.2
ethyl,CCC(O)C(=O)CO,CC[C-](O)C(=O)CO,353.4
methyl,CC(O)C(=O)CO,C[C-](O)C(=O)CO,353.7
methoxy,COC(O)C(=O)CO,CO[C-](O)C(=O)CO,357.8

## Hydrolysis of the C(=O)-O bond with O

substituent,molecule,product,reaction enthalpy (kcal/mol)
trifluoromethoxy,CC(=O)OC(C[N+](=O)[O-])OC(F)(F)F,CC(=O)O + O=[N+]([O-])CC(O)OC(F)(F)F,-1.2
methylsulfonyl,CC(=O)OC(C[N+](=O)[O-])S(C)(=O)=O,CC(=O)O + CS(=O)(=O)C(O)C[N+](=O)[O-],0.2
isopropenyl,C=C(C)C(C[N+](=O)[O-])OC(C)=O,C=C(C)C(O)C[N+](=O)[O-] + CC(=O)O,1.5
methyl,CC(=O)OC(C)C[N+](=O)[O-],CC(=O)O + CC(O)C[N+](=O)[O-],1.6
4-methoxyphenyl,COc1ccc(C(C[N+](=O)[O-])OC(C)=O)cc1,CC(=O)O + COc1ccc(C(O)C[N+](=O)[O-])cc1,1.9
dimethylamino,CC(=O)OC(C[N+](=O)[O-])N(C)C,CC(=O)O + CN(C)C(O)C[N+](=O)[O-],2.0
H,CC(=O)OCC[N+](=O)[O-],CC(=O)O + O=[N+]([O-])CCO,2.2
cyclopropyl,CC(=O)OC(C[N+](=O)[O-])C1CC1,CC(=O)O + O=[N+]([O-])CC(O)C1CC1,2.3